# Computed conformers (gas phase, atoms numbered as in the SMILES, hydrogens last, from a machine-learned potential, ±0.1 kcal/mol)

## C/C=C(/C)c1cc(O)cc(C(F)(F)F)c1OC

conformer: shape, energy above the lowest (kcal/mol)
1: C2-C3-C5-C6 68°; C6-C7-O8-H26 180°; C9-C10-C11-F12 -3°; C10-C15-O16-C17 -105°, 0.00
2: C2-C3-C5-C6 66°; C6-C7-O8-H26 0°; C9-C10-C11-F12 117°; C10-C15-O16-C17 -105°, 0.12
3: C2-C3-C5-C6 -121°; C6-C7-O8-H26 0°; C9-C10-C11-F12 -2°; C10-C15-O16-C17 -108°, 0.33

## O=C(/C=C/[C@H](O)c1ccc(Cl)cc1)C1CC1

1: O1-C2-C3-C4 -177°; C3-C4-C5-O6 -122°; C4-C5-O6-H20 58°; C4-C5-C7-C8 110°; O1-C2-C14-C15 35°, 0.00
2: O1-C2-C3-C4 173°; C3-C4-C5-O6 2°; C4-C5-O6-H20 -174°; C4-C5-C7-C8 67°; O1-C2-C14-C15 27°, 0.17
3: O1-C2-C3-C4 1°; C3-C4-C5-O6 -121°; C4-C5-O6-H20 51°; C4-C5-C7-C8 -73°; O1-C2-C14-C15 -34°, 0.41
4: O1-C2-C3-C4 174°; C3-C4-C5-O6 -130°; C4-C5-O6-H20 -175°; C4-C5-C7-C8 -95°; O1-C2-C14-C15 29°, 0.47
5: O1-C2-C3-C4 3°; C3-C4-C5-O6 -128°; C4-C5-O6-H20 -171°; C4-C5-C7-C8 74°; O1-C2-C14-C15 145°, 2.52

## O=S(=O)(NC1CC1)c1ncn[nH]1

1: O1-S2-N4-C5 170°; S2-N4-C5-C6 144°; O1-S2-C8-N9 -63°, 0.00
2: O1-S2-N4-C5 43°; S2-N4-C5-C6 147°; O1-S2-C8-N9 -172°, 1.04
3: O1-S2-N4-C5 12°; S2-N4-C5-C6 138°; O1-S2-C8-N9 -55°, 1.48

## CO/C(CCC#N)=N\Cc1ccccc1

1: C1-O2-C3-C4 -5°; O2-C3-C4-C5 -179°; C3-C4-C5-C6 -179°; C3-N8-C9-C10 -172°; N8-C9-C10-C11 -27°, 0.00
2: C1-O2-C3-C4 -1°; O2-C3-C4-C5 179°; C3-C4-C5-C6 178°; C3-N8-C9-C10 -82°; N8-C9-C10-C11 114°, 0.02
3: C1-O2-C3-C4 8°; O2-C3-C4-C5 -175°; C3-C4-C5-C6 68°; C3-N8-C9-C10 169°; N8-C9-C10-C11 -31°, 0.30
4: C1-O2-C3-C4 -9°; O2-C3-C4-C5 174°; C3-C4-C5-C6 -68°; C3-N8-C9-C10 -76°; N8-C9-C10-C11 -40°, 0.36

## CN(C)C[C@H](N)C#N

1: C1-N2-C4-C5 -138°; N2-C4-C5-N6 58°; C4-C5-N6-H18 -175°, 0.00
2: C1-N2-C4-C5 -78°; N2-C4-C5-N6 -61°; C4-C5-N6-H18 51°, 0.40
3: C1-N2-C4-C5 -78°; N2-C4-C5-N6 -58°; C4-C5-N6-H18 43°, 0.90
4: C1-N2-C4-C5 -163°; N2-C4-C5-N6 -179°; C4-C5-N6-H18 -67°, 1.32
5: C1-N2-C4-C5 -157°; N2-C4-C5-N6 -77°; C4-C5-N6-H18 177°, 2.19

## OO/C=C\CBr

1: H7-O1-O2-C3 -130°; O1-O2-C3-C4 -154°; C3-C4-C5-Br6 -100°, 0.00
2: H7-O1-O2-C3 -102°; O1-O2-C3-C4 153°; C3-C4-C5-Br6 -115°, 0.09
3: H7-O1-O2-C3 -108°; O1-O2-C3-C4 159°; C3-C4-C5-Br6 104°, 0.46
4: H7-O1-O2-C3 85°; O1-O2-C3-C4 -5°; C3-C4-C5-Br6 -78°, 0.51